# Calculated enthalpies of isomers (isolated molecules, 298.15 K)

## C8H10N2O (±0.009 eV)

isomer	enthalpy above the lowest of these (eV)
NCO/N=C/c1ccccc1	0.000
NCO/N=C\c1ccccc1	0.084

## C12H15N5OS (±0.04 eV)

isomer	enthalpy above the lowest of these (eV)
C#Cn1nc(O[C@H]2CCSC[C@@H]2N(C)C)nc1C#N	2.563
NCc1cc2cnnc(O[C@H]3CCSCN3)c2cn1	0.000

## C8H14F2N2 (±0.01 eV)

isomer	enthalpy above the lowest of these (eV)
FC(F)[C@H]1CC[C@@H]2NCN[C@H]2C1	0.073
FC(F)[C@H]1CC[C@H]2NCN[C@@H]2C1	0.153
FC(F)[C@H]1CC[C@H]2NCN[C@H]2C1	0.000
FC(F)[C@H]1CC[C@@H]2NCN[C@@H]2C1	0.005

## C18H24N4OS (±0.015 eV)

isomer	enthalpy above the lowest of these (eV)
CC(=O)Nc1cnsc1/N=N\C[C@H](C)c1ccccc1C(C)(C)C	0.424
CC(=O)Nc1cnsc1/N=N/C[C@H](C)c1ccccc1C(C)(C)C	0.000

## C20H17N3O (±0.015 eV)

isomer	enthalpy above the lowest of these (eV)
Nc1ccc2cccc(C(=O)[C@]34CCC[C@H]3c3ncncc34)c2c1	0.000
Nc1ccc2cccc(C(=O)[C@]34CCC[C@@H]3c3ncncc34)c2c1	1.464

## C6H11NO2S (±0.02 eV)

isomer	enthalpy above the lowest of these (eV)
CC(=O)C/C=N/C[S@](C)=O	1.229
CN(/C=C/S)CCC(=O)O	0.271
C=C(C)C/N=C/S(C)(=O)=O	1.575
C=C[C@H](N)O/C=C/[S@](C)=O	2.206
C=C[C@H](N/C=C\O)[S@](C)=O	1.968
C=CO[C@H](/C=C\N)[S@@](C)=O	2.057
C=CCN/C=C\S(C)(=O)=O	1.405
COC(=O)CN(C)/C=C/S	0.775
CN(/C=C/C=O)C[S@](C)=O	1.639
CC(=O)O/C=C/N(C)CS	0.672
C=CN[C@H](C=C)S(C)(=O)=O	1.569
CS[C@H](O)/C=C\NC(C)=O	0.000

## C13H21BrN4O3S (±0.014 eV)

isomer	enthalpy above the lowest of these (eV)
CC(=O)N[C@]1(Br)CC[C@H](C)O[C@H]1SCCCOc1nc[nH]n1	0.224
CC(=O)N[C@]1(Br)CC[C@@H](C)O[C@H]1SCCCOc1nc[nH]n1	0.074
CC(=O)N[C@]1(Br)CC[C@@H](C)O[C@@H]1SCCCOc1nc[nH]n1	0.000
CC(=O)N[C@]1(Br)CC[C@H](C)O[C@@H]1SCCCOc1nc[nH]n1	0.028

## C8H9NO4 (±0.01 eV)

isomer	enthalpy above the lowest of these (eV)
COC(=O)/C(O)=C\C(=O)CCC#N	0.324
COC(=O)/C(O)=C/C(=O)CCC#N	0.000